**Geometry and vibrations, computed (gas phase, Å, at the energy minimum)**

**CC(=O)/C=C/C=C\Oc1ccccc1, C12H12O2**

Harmonic vibrations (cm^-1): 24, 38, 44, 81, 118, 142, 180, 192, 200, 274, 325, 417, 422, 458, 479, 506, 539, 568, 595, 622, 701, 707, 769, 790, 829, 840, 872, 874, 914, 945, 982, 1002, 1007, 1016, 1017, 1042, 1048, 1059, 1099, 1169, 1174, 1188, 1243, 1267, 1287, 1296, 1322, 1324, 1353, 1397, 1432, 1479, 1488, 1492, 1530, 1639, 1642, 1656, 1697, 1727, 3048, 3120, 3165, 3172, 3179, 3185, 3187, 3194, 3203, 3205, 3210, 3216
Zero-point energy: 131.0 kcal/mol
Entropy at 298.15 K (vibrations below 60 cm^-1 counted as 60): 484.3 J/(mol K)
Rotational constants (GHz): 2.059, 0.228, 0.215

26
C12H12O2
C 3.265 -1.345 -2.575
C 2.970 -0.096 -3.371
O 3.559 0.140 -4.410
C 1.951 0.846 -2.877
C 1.249 0.676 -1.741
C 0.249 1.610 -1.277
C -0.428 1.464 -0.129
O -0.152 0.444 0.728
C -1.150 0.059 1.596
C -0.740 -0.465 2.816
C -1.696 -0.900 3.723
C -3.051 -0.810 3.418
C -3.445 -0.292 2.191
C -2.497 0.140 1.266
H 2.372 -1.963 -2.489
H 4.047 -1.902 -3.081
H 3.589 -1.091 -1.566
H 1.795 1.717 -3.502
H 1.421 -0.197 -1.125
H 0.031 2.483 -1.875
H -1.183 2.166 0.202
H 0.316 -0.519 3.036
H -1.380 -1.305 4.674
H -3.792 -1.144 4.129
H -4.494 -0.230 1.940
H -2.803 0.513 0.300

**CC(=O)/C=C\C=C/Oc1ccccc1, C12H12O2**

Harmonic vibrations (cm^-1): 22, 38, 48, 51, 113, 124, 158, 168, 263, 301, 317, 417, 419, 445, 473, 506, 546, 617, 623, 652, 704, 748, 768, 781, 833, 843, 846, 868, 914, 969, 982, 983, 1001, 1016, 1019, 1035, 1045, 1049, 1099, 1151, 1172, 1188, 1211, 1244, 1270, 1283, 1324, 1353, 1385, 1393, 1470, 1481, 1484, 1492, 1530, 1628, 1641, 1646, 1681, 1741, 3041, 3111, 3162, 3166, 3181, 3182, 3187, 3194, 3205, 3210, 3216, 3247
Zero-point energy: 131.1 kcal/mol
Entropy at 298.15 K (vibrations below 60 cm^-1 counted as 60): 486.0 J/(mol K)
Rotational constants (GHz): 2.967, 0.218, 0.209

26
C12H12O2
C -3.123 0.653 -4.634
C -2.359 0.947 -3.366
O -2.134 2.092 -3.018
C -1.919 -0.242 -2.605
C -1.232 -0.237 -1.442
C -0.781 0.919 -0.705
C -0.122 0.815 0.459
O 0.093 -0.390 1.055
C 1.130 -0.479 1.954
C 2.288 0.280 1.839
C 3.303 0.111 2.777
C 3.168 -0.812 3.806
C 2.008 -1.577 3.897
C 0.985 -1.413 2.974
H -3.417 1.583 -5.110
H -2.503 0.068 -5.314
H -4.006 0.055 -4.407
H -2.182 -1.200 -3.035
H -0.986 -1.198 -1.007
H -0.981 1.905 -1.090
H 0.227 1.677 1.013
H 2.408 0.974 1.020
H 4.205 0.699 2.691
H 3.961 -0.940 4.528
H 1.896 -2.299 4.692
H 0.074 -1.991 3.030

**CC(=O)/C=C\C=C\Oc1ccccc1, C12H12O2**

Harmonic vibrations (cm^-1): 17, 39, 42, 47, 120, 123, 166, 231, 240, 282, 326, 383, 418, 452, 479, 496, 521, 612, 624, 654, 704, 705, 773, 786, 814, 843, 868, 879, 928, 971, 982, 983, 1004, 1017, 1020, 1042, 1045, 1091, 1140, 1158, 1172, 1185, 1211, 1244, 1263, 1281, 1318, 1345, 1366, 1390, 1464, 1477, 1485, 1489, 1528, 1631, 1639, 1645, 1668, 1738, 3041, 3110, 3135, 3165, 3176, 3188, 3195, 3196, 3205, 3210, 3216, 3236
Zero-point energy: 131.0 kcal/mol
Entropy at 298.15 K (vibrations below 60 cm^-1 counted as 60): 484.5 J/(mol K)
Rotational constants (GHz): 1.133, 0.372, 0.310

26
C12H12O2
C -1.121 0.273 -4.303
C -0.774 0.423 -2.841
O -0.489 -0.547 -2.160
C -0.811 1.804 -2.322
C -0.530 2.181 -1.056
C -0.134 1.337 0.044
C 0.099 1.906 1.239
O 0.480 1.287 2.379
C 0.614 -0.096 2.328
C -0.509 -0.897 2.462
C -0.354 -2.278 2.458
C 0.911 -2.841 2.325
C 2.026 -2.021 2.195
C 1.882 -0.637 2.193
H -1.079 -0.774 -4.586
H -0.423 0.850 -4.911
H -2.118 0.671 -4.492
H -1.092 2.571 -3.032
H -0.608 3.241 -0.832
H -0.036 0.275 -0.115
H 0.003 2.971 1.402
H -1.482 -0.438 2.562
H -1.223 -2.913 2.560
H 1.027 -3.915 2.322
H 3.010 -2.456 2.091
H 2.733 0.020 2.091

**CC(=O)/C=C/C=C\S(C)(=O)=O, C7H10O3S**

Harmonic vibrations (cm^-1): 19, 42, 75, 117, 144, 174, 196, 219, 236, 259, 316, 344, 396, 470, 506, 517, 539, 581, 644, 728, 750, 808, 839, 883, 975, 978, 991, 1009, 1035, 1049, 1103, 1177, 1224, 1280, 1295, 1323, 1353, 1377, 1401, 1406, 1460, 1462, 1477, 1487, 1621, 1680, 1734, 3050, 3059, 3121, 3147, 3164, 3168, 3169, 3176, 3191, 3230
Zero-point energy: 101.7 kcal/mol
Entropy at 298.15 K (vibrations below 60 cm^-1 counted as 60): 461.7 J/(mol K)
Rotational constants (GHz): 2.431, 0.394, 0.368

21
C7H10O3S
C 1.049 2.709 1.582
C 0.785 3.105 0.153
O 1.058 4.215 -0.265
C 0.182 2.114 -0.767
C -0.145 0.860 -0.411
C -0.727 -0.056 -1.374
C -1.104 -1.332 -1.188
S -1.037 -2.250 0.309
C 0.285 -3.383 0.012
O -2.253 -3.003 0.383
O -0.648 -1.403 1.399
H 1.758 1.882 1.621
H 1.457 3.563 2.113
H 0.132 2.375 2.066
H 0.015 2.475 -1.775
H 0.013 0.506 0.596
H -0.877 0.347 -2.370
H -1.539 -1.904 -1.997
H 0.328 -4.023 0.891
H 0.058 -3.972 -0.872
H 1.211 -2.827 -0.105

**CC(=O)/C=C\C=C/S(C)(=O)=O, C7H10O3S**

Harmonic vibrations (cm^-1): 14, 32, 42, 116, 132, 168, 200, 216, 258, 284, 315, 343, 396, 450, 487, 514, 596, 600, 708, 724, 750, 809, 830, 847, 974, 976, 985, 1014, 1037, 1047, 1075, 1175, 1208, 1219, 1286, 1351, 1367, 1376, 1394, 1453, 1459, 1463, 1474, 1484, 1606, 1669, 1747, 3042, 3058, 3112, 3164, 3168, 3170, 3174, 3191, 3204, 3213
Zero-point energy: 101.7 kcal/mol
Entropy at 298.15 K (vibrations below 60 cm^-1 counted as 60): 462.4 J/(mol K)
Rotational constants (GHz): 2.847, 0.384, 0.369

21
C7H10O3S
C -2.264 -3.415 -0.381
C -1.342 -2.359 0.171
O -0.879 -2.441 1.293
C -1.058 -1.226 -0.749
C -0.106 -0.282 -0.605
C 0.834 -0.213 0.502
C 1.706 0.780 0.743
S 1.925 2.252 -0.200
C 0.762 3.367 0.526
O 3.242 2.731 0.094
O 1.525 2.038 -1.561
H -3.240 -2.975 -0.590
H -1.874 -3.796 -1.325
H -2.369 -4.224 0.334
H -1.674 -1.185 -1.639
H -0.012 0.469 -1.375
H 0.814 -1.036 1.203
H 2.371 0.745 1.595
H 0.996 3.488 1.580
H -0.240 2.973 0.385
H 0.884 4.310 -0.003

**CC(=O)/C=C\C=C\S(C)(=O)=O, C7H10O3S**

Harmonic vibrations (cm^-1): 24, 29, 75, 97, 131, 156, 191, 216, 257, 277, 312, 335, 380, 418, 495, 509, 537, 597, 690, 743, 773, 829, 847, 863, 974, 979, 987, 1000, 1030, 1044, 1112, 1174, 1206, 1218, 1272, 1305, 1352, 1382, 1394, 1447, 1461, 1462, 1474, 1484, 1620, 1673, 1752, 3042, 3059, 3111, 3151, 3164, 3169, 3176, 3177, 3182, 3217
Zero-point energy: 101.5 kcal/mol
Entropy at 298.15 K (vibrations below 60 cm^-1 counted as 60): 465.0 J/(mol K)
Rotational constants (GHz): 2.543, 0.383, 0.362

21
C7H10O3S
C -2.265 -1.529 -3.146
C -1.597 -0.966 -1.919
O -1.842 -1.388 -0.806
C -0.632 0.139 -2.168
C 0.278 0.606 -1.293
C 0.513 0.110 0.053
C 1.386 0.717 0.866
S 1.733 0.064 2.458
C 0.928 1.197 3.548
O 3.146 0.186 2.665
O 1.081 -1.204 2.584
H -1.512 -1.902 -3.841
H -2.817 -0.742 -3.661
H -2.940 -2.330 -2.863
H -0.662 0.580 -3.157
H 0.918 1.419 -1.617
H -0.021 -0.765 0.395
H 1.957 1.596 0.594
H 1.337 2.192 3.394
H -0.141 1.169 3.362
H 1.152 0.851 4.554